Enthalpies of isomers (calculated, gas phase, 298.15 K)

C7H9N3O2 (±2 kJ/mol):

isomer,relative enthalpy (kJ/mol)
CC(=O)Oc1nccc(CN)n1,91.3
O=C(Oc1cnn[nH]1)C1CCC1,287.9
COC(=O)c1nccc(CN)n1,136.1
CC(=O)Nc1ccc(C(N)=O)[nH]1,0.0

C4H9NO (±0.7 kJ/mol):

isomer,relative enthalpy (kJ/mol)
CC/C=[N+](\C)[O-],20.7
CC/C=[N+](/C)[O-],0.0

C11H9Cl2F3N2O3S (±1.3 kJ/mol):

isomer,relative enthalpy (kJ/mol)
O=C(Cc1c(C(F)(F)F)csc1/C(=N\O)NO)[C@H]1CC1(Cl)Cl,5.6
O=C(Cc1c(C(F)(F)F)csc1/C(=N/O)NO)[C@H]1CC1(Cl)Cl,0.0

C12H21N (±1 kJ/mol):

isomer,relative enthalpy (kJ/mol)
C=C[C@H](N/C=C/C(C)C)C1CCC1,0.9
C=C[C@H](N/C=C\C(C)C)C1CCC1,0.0

C4H3F3O3 (±1.9 kJ/mol):

isomer,relative enthalpy (kJ/mol)
O=C[C@H]1O[C@H]1OC(F)(F)F,82.5
O=C(O)[C@H]1O[C@@H]1C(F)(F)F,0.0
O=C=C(O)COC(F)(F)F,72.0

C7H8F5N (±1 kJ/mol):

isomer,relative enthalpy (kJ/mol)
C=C[C@H](N/C=C/C(F)F)C(F)(F)F,0.0
C=C[C@H](N/C=C\C(F)F)C(F)(F)F,3.0